Enthalpies of isomers, calculated (isolated molecules, 298.15 K)

C7H15NO (±0.19 kcal/mol):

| isomer | enthalpy above the lowest of these (kcal/mol) |
| --- | --- |
| C/C(CC(C)(C)C)=N\O | 0.0 |
| C/C(CC(C)(C)C)=N/O | 0.5 |

C11H15NOS (±0.2 kcal/mol):

| isomer | enthalpy above the lowest of these (kcal/mol) |
| --- | --- |
| CC(=O)N[C@@H]1CC[C@H](c2cccs2)C1 | 0.0 |
| CC(=O)N[C@@H]1CC[C@@H](c2cccs2)C1 | 0.5 |

C8H10N2O (±0.2 kcal/mol):

| isomer | enthalpy above the lowest of these (kcal/mol) |
| --- | --- |
| CC(=O)N/C=C\C=C/CC#N | 1.0 |
| CC(=O)N/C=C/C=C\CC#N | 1.8 |
| CC(=O)N/C=C\C=C\CC#N | 0.0 |
| CC(=O)N/C=C/C=C/CC#N | 0.2 |

C12H14O2 (±0.2 kcal/mol):

| isomer | enthalpy above the lowest of these (kcal/mol) |
| --- | --- |
| C/C=C/C(=O)Cc1ccc(OC)cc1 | 0.0 |
| C/C=C\C(=O)Cc1ccc(OC)cc1 | 2.0 |

C11H10O (±0.2 kcal/mol):

| isomer | enthalpy above the lowest of these (kcal/mol) |
| --- | --- |
| CC#C/C=C/Oc1ccccc1 | 0.0 |
| CC#C/C=C\Oc1ccccc1 | 0.1 |

C9H14O3 (±0.5 kcal/mol):

| isomer | enthalpy above the lowest of these (kcal/mol) |
| --- | --- |
| C=CO[C@@H](/C=C/CCO)C(C)=O | 26.4 |
| O=C(O)C/C=C/[C@@H](O)C1CCC1 | 4.1 |
| C=CO[C@@H](/C=C/CO)CC(C)=O | 25.3 |
| C=CO[C@@H](/C=C/C(=O)OC)CC | 13.0 |
| C=CO[C@@H](/C=C/COC)C(C)=O | 37.2 |
| C=CO[C@@H](/C=C/CC)CC(=O)O | 4.7 |
| COC(=O)[C@@H](C=O)/C=C/C(C)C | 0.0 |
| C=CO[C@@H](/C=C\OC(C)=O)CC | 11.2 |

C13H13NO3S (±0.3 kcal/mol):

| isomer | enthalpy above the lowest of these (kcal/mol) |
| --- | --- |
| C[S@@](=O)[C@H]1C=C[C@@H](c2ccc([N+](=O)[O-])cc2)C=C1 | 0.0 |
| C[S@@](=O)[C@H]1C=C[C@H](c2ccc([N+](=O)[O-])cc2)C=C1 | 0.5 |

C5H10N2O3 (±0.2 kcal/mol):

| isomer | enthalpy above the lowest of these (kcal/mol) |
| --- | --- |
| NC(=O)/C(CCCO)=N/O | 0.0 |
| NC(=O)/C(CCCO)=N\O | 4.6 |